**Geometry (calculated, gas phase, Å, at the energy minimum)**

23
C7H12N2OS
H 2.8415 -0.0721 0.6329
H -0.4348 3.0163 0.0645
H -2.5225 -1.1361 1.9770
N 0.7981 1.0533 2.5711
C -0.2384 -0.2628 -0.5110
H -1.2403 -2.8050 -0.3043
H 3.8783 0.3631 -0.7494
O 1.5659 1.5556 -2.2475
C 0.4978 1.0701 1.4536
H -2.9978 -2.3515 -0.1844
H -0.7696 -1.5976 1.8412
H 0.4773 -1.0359 -0.2294
H -2.3836 0.0659 -0.1981
C -1.6925 -1.3681 1.3285
C -1.5959 -0.6398 0.0179
C 0.2416 1.0894 0.0143
C 2.8637 0.1285 -0.4375
S 1.8750 1.5831 -0.7971
N -0.7057 2.1227 -0.3273
C -1.9752 -2.0921 0.0406
H 2.4827 -0.7091 -1.0159
H -0.7245 2.2171 -1.3380
H -0.2411 -0.1951 -1.6016
SMILES: C[S@@](=O)[C@](N)(C#N)CC1CC1

13
C5H3N5
C -0.5158 -0.6433 -0.2680
C 0.6213 0.7271 1.3404
N 0.8676 1.1586 -1.0301
H 0.8788 1.2725 -3.0834
C 0.5008 0.7485 -2.2179
N -1.0542 -1.3806 0.7347
H 1.2790 1.5530 1.5840
C 0.3384 0.4339 -0.0193
C -0.7174 -1.0119 1.9430
H -1.1304 -1.5817 2.7635
N 0.1053 0.0199 2.3097
N -0.8420 -0.9969 -1.5456
N -0.3313 -0.2988 -2.5111
SMILES: c1nnc2ncncc2n1

36
C10H18N2O5S
H 2.4297 1.1219 -2.9372
H 0.4839 2.4558 -2.2209
C -2.3781 0.7354 0.1940
C -0.6504 0.8154 -1.4064
C 0.6726 1.4951 -1.7441
H 1.2043 1.6944 -0.8139
H -3.0632 0.9983 -0.6184
H 2.8646 -0.5822 -1.4014
H 0.9772 0.3709 -3.5472
C 0.8507 -1.1640 -0.8915
O 0.3656 0.6225 4.7182
H -2.6839 1.2145 1.1183
O -1.5325 0.0531 3.2011
H 0.8392 -2.2547 -0.8267
H -1.8723 -0.9070 1.2195
C 1.9123 -0.7099 -1.9119
C 1.5270 0.5959 -2.6303
C 1.2188 -0.6961 0.4999
H -0.2038 1.6035 1.5420
H -0.5251 -1.0257 -2.4544
H -2.5571 -1.3540 -1.5733
O -1.0873 1.2922 -0.1351
H 0.5172 -1.8502 3.4049
N -2.3521 -0.6745 0.3624
O 2.1013 0.0724 0.7792
C -1.7907 -1.3528 -0.7924
O 0.4652 -1.3131 1.4493
C -0.5316 -0.7138 -1.4052
N 0.1581 1.6699 2.4944
S -0.1596 0.3849 3.4159
H -1.4152 1.0907 -2.1448
H 1.8538 -0.7611 2.8977
H 1.1211 1.9686 2.5458
H 2.0415 -1.5037 -2.6477
C 0.7990 -0.9988 2.7920
H -1.6003 -2.3935 -0.5316
SMILES: NS(=O)(=O)COC(=O)[C@@H]1CCC[C@@H]2OCNC[C@@H]21